Reaction energies, calculated (isolated molecules, 298.15 K, from a machine-learned potential, ±3 kJ/mol):

reaction: type, ΔH (kJ/mol)
- Cc1cc(-c2ccccc2)n[nH]1 + chlorine (ClCl) = Cc1[nH]nc(-c2ccccc2)c1Cl + hydrogen chloride (Cl): chlorination of the aromatic ring, -109.0
- Cc1cc(Br)n[nH]1 + chlorine (ClCl) = ClCc1cc(Br)n[nH]1 + hydrogen chloride (Cl): chlorination of a saturated carbon, -106.6